Electron affinities of radicals (calculated, isolated molecules, 298.15 K, ±0.5 kcal/mol)

radical,anion,electron affinity (kcal/mol)
O=C[CH]SC(=O)CO,O=C[CH-]SC(=O)CO,57.5
O=CCSC(=O)[CH]O,O=CCSC(=O)[CH-]O,47.0
[O]CC(=O)SCC=O,O=CCSC(=O)C[O-],70.5
[NH]c1cccc(C=CCc2ccccc2)c1,[NH-]c1cccc(C=CCc2ccccc2)c1,40.9
[C]#CCC(C)(C)N,[C-]#CCC(C)(C)N,71.0
C#CCC(C)(C)[NH],C#CCC(C)(C)[NH-],25.6
[CH2]C(=O)OC1CNCCO1,[CH2-]C(=O)OC1CNCCO1,47.2
CC(=O)OC1C[N]CCO1,CC(=O)OC1C[N-]CCO1,27.0